## Computed bond lengths and angles (gas phase, atoms numbered as in the SMILES, hydrogens last)

### COCS(=O)(=O)NCS

{"bond": "C1-O2", "length_angstrom": 1.426}
{"bond": "O2-C3", "length_angstrom": 1.390}
{"bond": "C3-S4", "length_angstrom": 1.797}
{"bond": "S4=O5", "length_angstrom": 1.427}
{"bond": "S4=O6", "length_angstrom": 1.427}
{"bond": "S4-N7", "length_angstrom": 1.632}
{"bond": "N7-C8", "length_angstrom": 1.455}
{"bond": "C8-S9", "length_angstrom": 1.802}

{"angle": "C1-O2-C3", "value_degrees": 113.8}
{"angle": "O2-C3-S4", "value_degrees": 111.9}
{"angle": "C3-S4-O5", "value_degrees": 108.1}
{"angle": "C3-S4-O6", "value_degrees": 106.3}
{"angle": "C3-S4-N7", "value_degrees": 105.5}
{"angle": "O5-S4-O6", "value_degrees": 122.2}
{"angle": "O5-S4-N7", "value_degrees": 106.0}
{"angle": "O6-S4-N7", "value_degrees": 107.6}
{"angle": "S4-N7-C8", "value_degrees": 119.2}
{"angle": "N7-C8-S9", "value_degrees": 111.1}

### COCS(=O)(=O)NCSC

{"bond": "C1-O2", "length_angstrom": 1.425}
{"bond": "O2-C3", "length_angstrom": 1.391}
{"bond": "C3-S4", "length_angstrom": 1.797}
{"bond": "S4=O5", "length_angstrom": 1.430}
{"bond": "S4=O6", "length_angstrom": 1.427}
{"bond": "S4-N7", "length_angstrom": 1.617}
{"bond": "N7-C8", "length_angstrom": 1.451}
{"bond": "C8-S9", "length_angstrom": 1.800}
{"bond": "S9-C10", "length_angstrom": 1.800}

{"angle": "C1-O2-C3", "value_degrees": 113.9}
{"angle": "O2-C3-S4", "value_degrees": 112.0}
{"angle": "C3-S4-O5", "value_degrees": 107.5}
{"angle": "C3-S4-O6", "value_degrees": 106.3}
{"angle": "C3-S4-N7", "value_degrees": 106.0}
{"angle": "O5-S4-O6", "value_degrees": 122.2}
{"angle": "O5-S4-N7", "value_degrees": 107.0}
{"angle": "O6-S4-N7", "value_degrees": 107.0}
{"angle": "S4-N7-C8", "value_degrees": 123.6}
{"angle": "N7-C8-S9", "value_degrees": 112.1}
{"angle": "C8-S9-C10", "value_degrees": 98.5}

### CS(=O)(=O)CNS(=O)(=O)CBr

{"bond": "C1-S2", "length_angstrom": 1.762}
{"bond": "S2=O3", "length_angstrom": 1.431}
{"bond": "S2=O4", "length_angstrom": 1.436}
{"bond": "S2-C5", "length_angstrom": 1.794}
{"bond": "C5-N6", "length_angstrom": 1.441}
{"bond": "N6-S7", "length_angstrom": 1.625}
{"bond": "S7=O8", "length_angstrom": 1.425}
{"bond": "S7=O9", "length_angstrom": 1.426}
{"bond": "S7-C10", "length_angstrom": 1.778}
{"bond": "C10-Br11", "length_angstrom": 1.919}

{"angle": "C1-S2-O3", "value_degrees": 109.0}
{"angle": "C1-S2-O4", "value_degrees": 108.4}
{"angle": "C1-S2-C5", "value_degrees": 105.1}
{"angle": "O3-S2-O4", "value_degrees": 120.7}
{"angle": "O3-S2-C5", "value_degrees": 106.6}
{"angle": "O4-S2-C5", "value_degrees": 106.0}
{"angle": "S2-C5-N6", "value_degrees": 111.6}
{"angle": "C5-N6-S7", "value_degrees": 122.1}
{"angle": "N6-S7-O8", "value_degrees": 107.4}
{"angle": "N6-S7-O9", "value_degrees": 108.6}
{"angle": "N6-S7-C10", "value_degrees": 104.3}
{"angle": "O8-S7-O9", "value_degrees": 122.2}
{"angle": "O8-S7-C10", "value_degrees": 105.1}
{"angle": "O9-S7-C10", "value_degrees": 107.9}

### CS(=O)(=O)CNS(=O)(=O)CC#N

{"bond": "C1-S2", "length_angstrom": 1.764}
{"bond": "S2=O3", "length_angstrom": 1.437}
{"bond": "S2=O4", "length_angstrom": 1.431}
{"bond": "S2-C5", "length_angstrom": 1.799}
{"bond": "C5-N6", "length_angstrom": 1.433}
{"bond": "N6-S7", "length_angstrom": 1.624}
{"bond": "S7=O8", "length_angstrom": 1.422}
{"bond": "S7=O9", "length_angstrom": 1.422}
{"bond": "S7-C10", "length_angstrom": 1.796}
{"bond": "C10-C11", "length_angstrom": 1.454}
{"bond": "C11#N12", "length_angstrom": 1.156}

{"angle": "C1-S2-O3", "value_degrees": 107.8}
{"angle": "C1-S2-O4", "value_degrees": 109.2}
{"angle": "C1-S2-C5", "value_degrees": 104.6}
{"angle": "O3-S2-O4", "value_degrees": 120.5}
{"angle": "O3-S2-C5", "value_degrees": 107.2}
{"angle": "O4-S2-C5", "value_degrees": 106.3}
{"angle": "S2-C5-N6", "value_degrees": 114.2}
{"angle": "C5-N6-S7", "value_degrees": 124.7}
{"angle": "N6-S7-O8", "value_degrees": 107.9}
{"angle": "N6-S7-O9", "value_degrees": 105.9}
{"angle": "N6-S7-C10", "value_degrees": 105.9}
{"angle": "O8-S7-O9", "value_degrees": 123.3}
{"angle": "O8-S7-C10", "value_degrees": 106.0}
{"angle": "O9-S7-C10", "value_degrees": 106.7}